Reaction thermochemistry, computed (isolated molecules, 298.15 K, ±0.02 eV):

| reaction | type | heat of reaction (eV) |
| --- | --- | --- |
| CS(=O)CCCCl → CS(=O)C1CC1Cl + [H][H] | reverse of the opening of the three-membered ring with hydrogen | 1.618 |
| CS(=O)C1=CC1 + Cl → CS(=O)C1CC1Cl | reverse of the loss of hydrogen chloride | -1.797 |